Geometry of OCCC[C@@H](O)[C@H](O)[C@@H]1CO1, C7H14O4, calculated (gas phase, Å, at the energy minimum)

25
OCCC[C@@H](O)[C@H](O)[C@@H]1CO1
H -2.72 -0.52 2.60
H 1.56 2.01 -1.03
H -0.68 -1.47 1.56
C -0.30 0.02 -0.93
H -0.79 0.86 1.89
O -1.72 1.04 1.69
H 3.27 -0.46 -1.85
H -0.76 -2.06 -0.85
H 1.51 -0.97 -0.32
C -1.22 -1.13 -0.51
O 3.31 1.02 -0.33
H -2.14 -1.01 -1.09
H -0.07 -0.16 -1.99
O 0.92 0.36 1.15
C -2.40 -0.20 1.60
C 3.11 0.60 -1.68
O -0.91 1.29 -0.90
C 1.06 0.03 -0.23
H -2.17 -2.22 1.05
H 3.52 1.27 -2.43
H -1.27 1.42 -0.00
C -1.58 -1.31 0.97
H 1.80 0.58 1.47
C 1.98 1.03 -0.88
H -3.30 -0.01 1.02

Rotational constants (GHz): 2.182, 0.628, 0.598